## Computed enthalpies of homolysis (isolated molecules, 298.15 K, ±1.7 kJ/mol)

### N#CCC=C=O

bond  radicals formed      enthalpy of homolysis (kJ/mol)
C-H   N#C[CH]C=C=O + [H]   342
C-C   [CH2]C#N + [CH]=C=O  346
C-H   N#CC[C]=C=O + [H]    434
C-C   [C]#N + [CH2]C=C=O   446

### NC=C=O

bond  radicals formed   enthalpy of homolysis (kJ/mol)
N-H   [NH]C=C=O + [H]   343
C-N   [NH2] + [CH]=C=O  350
C-H   N[C]=C=O + [H]    356

### NCC=C=O

bond  radicals formed     enthalpy of homolysis (kJ/mol)
C-N   [NH2] + [CH2]C=C=O  313
C-C   [CH2]N + [CH]=C=O   357
C-H   N[CH]C=C=O + [H]    363
N-H   [NH]CC=C=O + [H]    423
C-H   NC[C]=C=O + [H]     424

### O=C=CC(=O)O

bond  radicals formed      enthalpy of homolysis (kJ/mol)
C-C   [CH]=C=O + O=[C]O    417
C-O   O=[C]C=C=O + [OH]    450
C-H   O=C=[C]C(=O)O + [H]  456
O-H   [O]C(=O)C=C=O + [H]  464